Geometry (calculated, isolated molecules, Å, at the energy minimum)

CS[C@@H]1CC(=O)N(Cl)C1, C5H8ClNOS:

17
C5H8ClNOS
C 0.41 0.17 0.25
H 2.25 0.80 -1.88
C -0.91 -0.03 -0.51
H 0.59 0.50 2.43
H 2.90 -0.79 -2.31
H -0.97 0.54 -1.43
H 1.19 -0.46 -2.56
S 1.75 -0.91 -0.25
C 2.04 -0.27 -1.91
C -1.46 0.27 1.78
O -2.16 0.36 2.75
H 0.10 -1.14 1.97
C 0.01 -0.08 1.71
H -1.08 -1.09 -0.73
N -1.86 0.47 0.47
H 0.72 1.21 0.13
Cl -3.51 0.45 0.09

Rotational constants (GHz): 2.405, 0.650, 0.529

C[C@@H]1C=C1c1ccc(N)cc1, C10H11N:

22
C10H11N
C -1.50 -1.12 -1.12
C 0.68 0.89 1.15
H -1.92 -3.13 -2.69
C -1.01 -0.08 -0.34
C 0.49 3.46 0.63
C 1.56 1.44 1.94
C 0.90 -1.40 0.25
H -2.43 -1.02 -1.65
C 0.37 2.30 1.59
H 1.25 3.26 -0.12
H -0.45 3.64 0.11
H 2.49 1.39 2.47
H 0.76 4.38 1.15
H 1.84 -1.51 0.78
H -0.39 2.43 2.35
C -0.78 -2.32 -1.22
H 0.98 -3.37 -0.59
C 0.43 -2.45 -0.53
C 0.19 -0.20 0.35
H -1.57 0.84 -0.27
H -0.59 -4.04 -2.28
N -1.29 -3.39 -1.96

Rotational constants (GHz): 3.270, 0.569, 0.500